Bond dissociation enthalpy by substituent (calculated, isolated molecules, 298.15 K, ±2 kJ/mol):

substituent: molecule, product, bond dissociation enthalpy (kJ/mol)
- acetamido: CC(=O)Nc1cccc(OCCN)c1, CC(=O)Nc1[c]c(OCCN)ccc1 + [H], 471
- hydroxymethyl: NCCOc1cccc(CO)c1, NCCOc1[c]c(CO)ccc1 + [H], 474
- tert-butyl: CC(C)(C)c1cccc(OCCN)c1, CC(C)(C)c1[c]c(OCCN)ccc1 + [H], 466
- mercapto: NCCOc1cccc(S)c1, NCCOc1[c]c(S)ccc1 + [H], 474
- vinyl: C=Cc1cccc(OCCN)c1, C=Cc1[c]c(OCCN)ccc1 + [H], 470
- cyclopropyl: NCCOc1cccc(C2CC2)c1, NCCOc1[c]c(C2CC2)ccc1 + [H], 476
- isopropyl: CC(C)c1cccc(OCCN)c1, CC(C)c1[c]c(OCCN)ccc1 + [H], 468
- methyl: Cc1cccc(OCCN)c1, Cc1[c]c(OCCN)ccc1 + [H], 471
- chloro: NCCOc1cccc(Cl)c1, NCCOc1[c]c(Cl)ccc1 + [H], 479
- carbamoyl: NCCOc1cccc(C(N)=O)c1, NCCOc1[c]c(C(N)=O)ccc1 + [H], 468
- formyl: NCCOc1cccc(C=O)c1, NCCOc1[c]c(C=O)ccc1 + [H], 478
- fluoro: NCCOc1cccc(F)c1, NCCOc1[c]c(F)ccc1 + [H], 483

- ethynyl: C#CCC(C)(C)C(N)=O, C#CC[C](C)C(N)=O + [CH3], 345
- methoxycarbonyl: COC(=O)CC(C)(C)C(N)=O, COC(=O)C[C](C)C(N)=O + [CH3], 344
- fluoro: CC(C)(CF)C(N)=O, [CH3] + C[C](CF)C(N)=O, 350
- trifluoromethyl: CC(C)(CC(F)(F)F)C(N)=O, [CH3] + C[C](CC(F)(F)F)C(N)=O, 338
- formyl: CC(C)(CC=O)C(N)=O, [CH3] + C[C](CC=O)C(N)=O, 343
- vinyl: C=CCC(C)(C)C(N)=O, C=CC[C](C)C(N)=O + [CH3], 340
- hydroxymethyl: CC(C)(CCO)C(N)=O, [CH3] + C[C](CCO)C(N)=O, 336
- benzyl: CC(C)(CCc1ccccc1)C(N)=O, [CH3] + C[C](CCc1ccccc1)C(N)=O, 332
- acetoxy: CC(=O)OCC(C)(C)C(N)=O, C[C](COC(C)=O)C(N)=O + [CH3], 339
- isopropyl: CC(C)CC(C)(C)C(N)=O, C[C](CC(C)C)C(N)=O + [CH3], 332
- amino: CC(C)(CN)C(N)=O, [CH3] + C[C](CN)C(N)=O, 344
- ethyl: CCCC(C)(C)C(N)=O, CCC[C](C)C(N)=O + [CH3], 338

- fluoro: O=C1CC(F)CN1Cl, O=C1[CH]C(F)CN1Cl + [H], 409
- hydroxy: O=C1CC(O)CN1Cl, O=C1[CH]C(O)CN1Cl + [H], 405
- chloro: O=C1CC(Cl)CN1Cl, O=C1[CH]C(Cl)CN1Cl + [H], 401
- mercapto: O=C1CC(S)CN1Cl, O=C1[CH]C(S)CN1Cl + [H], 395
- isopropyl: CC(C)C1CC(=O)N(Cl)C1, CC(C)C1[CH]C(=O)N(Cl)C1 + [H], 399
- formyl: O=CC1CC(=O)N(Cl)C1, O=CC1[CH]C(=O)N(Cl)C1 + [H], 400
- amino: NC1CC(=O)N(Cl)C1, NC1[CH]C(=O)N(Cl)C1 + [H], 400
- aminomethyl: NCC1CC(=O)N(Cl)C1, NCC1[CH]C(=O)N(Cl)C1 + [H], 399
- trifluoromethyl: O=C1CC(C(F)(F)F)CN1Cl, O=C1[CH]C(C(F)(F)F)CN1Cl + [H], 405
- hydroxymethyl: O=C1CC(CO)CN1Cl, O=C1[CH]C(CO)CN1Cl + [H], 400
- benzyl: O=C1CC(Cc2ccccc2)CN1Cl, O=C1[CH]C(Cc2ccccc2)CN1Cl + [H], 400
- methylsulfonyl: CS(=O)(=O)C1CC(=O)N(Cl)C1, CS(=O)(=O)C1[CH]C(=O)N(Cl)C1 + [H], 396